Computed isomers (isolated molecules, 298.15 K)

C10H16O3S2 (±1 kJ/mol):

isomer: enthalpy above the lowest of these (kJ/mol)
C[C@H]1SCC[C@H](OC(=O)[C@@H]2CCCO2)S1: 12.8
C[C@H]1SCC[C@@H](OC(=O)[C@H]2CCCO2)S1: 10.5
C[C@H]1SCC[C@H](OC(=O)[C@H]2CCCO2)S1: 0.0
C[C@H]1SCC[C@@H](OC(=O)[C@@H]2CCCO2)S1: 11.2

C12H17FO2 (±3 kJ/mol):

COC(CF)(Cc1ccc(C)cc1)OC: 76.5
CC(C)C[C@H](O)[C@@H](O)c1ccc(F)cc1: 2.4
CC(C)[C@H](O)[C@H](O)Cc1ccc(F)cc1: 0.0